Computed geometry (gas phase, Å, at the energy minimum):

C[Si](C)(c1ncncn1)[C@H](CN)C(=O)N[C@@H]1CCC[C@@H](Cl)OS1, C13H22ClN5O2SSi:

45
C[Si](C)(c1ncncn1)[C@H](CN)C(=O)N[C@@H]1CCC[C@@H](Cl)OS1 C13H22ClN5O2SSi
C -0.9200 -2.6579 -2.7649
H 0.2361 -0.9147 -0.9146
N 1.8542 2.2818 1.9918
N 1.1474 1.8314 4.2052
C 1.0038 1.7190 2.8742
C -1.5315 -1.8987 -1.5942
H -2.2610 -2.5232 -1.0756
H 0.4991 -2.5487 -4.3464
H 2.3608 -0.6438 1.8515
C -0.7512 -0.8226 -4.5442
Si -0.4661 0.7223 2.1775
C 0.2554 -0.9418 1.5911
H 1.9561 -1.9294 0.7228
H -0.3580 -3.4938 -2.3432
N -0.5319 -1.5215 -0.6351
O -1.8196 -2.0523 1.1599
H 0.7826 -1.3557 -3.1041
H -1.7320 -3.0763 -3.3624
H 3.5471 3.4499 1.8361
N 3.0746 3.1646 3.8224
C -0.7954 -1.5672 0.6992
H 1.8159 0.9273 0.1731
H 2.7394 -0.1928 -0.5524
H -2.1668 1.3406 3.8508
N 1.8311 -0.0416 -0.1325
H 0.2592 -1.5550 2.4968
H -1.5521 2.6577 1.1185
C 2.8519 2.9832 2.5224
C 2.1890 2.5563 4.6090
H -0.2333 -0.6663 -5.4905
H -2.0338 1.1480 0.3364
H -1.7500 -1.1868 -4.7840
C -1.1904 1.6898 0.7683
C 1.6840 -0.9198 1.0360
S -2.5198 -0.4597 -2.1122
H 2.3295 2.6617 5.6771
Cl -1.9912 1.5594 -4.8616
H -0.4674 1.8604 -0.0286
C -0.0056 -1.8467 -3.6825
C -1.6803 0.4155 3.5407
C -0.8676 0.5394 -3.8922
H -1.1834 -0.0120 4.4108
H 0.0797 1.0727 -3.8983
H -2.4395 -0.2854 3.1926
O -1.2489 0.5331 -2.5448

Rotational constants (GHz): 0.370, 0.113, 0.104

C[Si](C)(c1ncncn1)[C@H](CN)OCC1(NN)CSC1, C11H22N6OSSi:

42
C[Si](C)(c1ncncn1)[C@H](CN)OCC1(NN)CSC1 C11H22N6OSSi
O 0.0028 -0.8089 -0.0625
H -4.1552 1.4238 0.4115
H 0.8198 0.1608 -1.6981
H -1.8950 -2.4546 -0.8546
H 2.7213 -1.0866 -2.9708
C 0.8212 -0.8228 -1.2188
H -3.1234 2.3657 -0.6764
H 0.7670 -3.5990 -0.6755
C -1.3606 -0.4405 -0.3265
C 2.2329 -1.1766 -0.7876
C -0.2416 2.0916 0.7166
H -1.4442 -0.0767 -1.3582
C -3.2403 2.0104 0.3481
C 1.2613 3.1409 -0.6137
N 1.7558 -3.4911 -0.8773
H 3.9942 -1.7842 -1.9294
S 3.7206 0.6090 -1.4465
H -1.0325 -0.2647 2.8460
C -1.9032 0.3439 2.5996
Si -1.7770 0.9809 0.8604
H 1.9808 3.6566 2.4776
N 2.3273 -2.4458 -0.0832
N 0.1645 2.3923 -0.5323
H -2.8007 -0.2634 2.7220
C 3.1850 -1.0618 -1.9877
N -3.6364 -1.3052 -0.3093
H -3.3357 2.8825 0.9968
H 1.8110 -2.3453 0.7860
C 2.8651 -0.0426 0.0365
N 1.9578 3.6179 0.4178
N 0.3825 2.5293 1.8235
H -1.9426 1.1695 3.3096
H 0.4601 -1.5682 -1.9361
H -4.2380 -2.0857 -0.0861
C -2.2316 -1.6757 -0.1579
H 1.6261 3.3790 -1.6041
C 1.4587 3.2835 1.6056
H 2.2202 -4.3494 -0.6187
H -2.0888 -2.0616 0.8525
H -3.8332 -1.0527 -1.2693
H 2.1670 0.6464 0.5041
H 3.5770 -0.4211 0.7665

Rotational constants (GHz): 0.350, 0.260, 0.173

C[Si](C)(c1nn[nH]c1CC(=O)c1nnco1)[C@H](/C=N\C1CC1)NN, C13H20N8O2Si:

44
C[Si](C)(c1nn[nH]c1CC(=O)c1nnco1)[C@H](/C=N\C1CC1)NN C13H20N8O2Si
N -2.4634 -0.3085 0.1996
H -2.7179 -0.8399 -0.6221
H -2.4173 0.0974 -3.2189
C -0.6713 0.4123 3.9222
H 1.2938 -0.0443 2.9885
C 4.5569 -3.7347 -1.4093
H -0.8949 -0.2331 1.8010
C -1.9636 2.0345 0.9590
C 2.7389 -2.8021 -0.9524
H -2.0877 3.2527 -2.6165
H 0.9732 1.7367 3.2509
C -2.3250 1.0987 -0.1672
H 5.2390 -4.3660 -1.9477
H 1.1448 -1.7960 0.9809
N 1.5759 2.0641 -0.7817
O 3.2827 -3.6563 -1.8428
C 0.5706 0.7408 3.1539
H -3.0891 -0.3770 2.0769
C 1.3000 -2.4304 -1.0512
C 0.6704 1.0257 -0.8306
H -1.0966 1.1923 4.5339
C 0.8034 -1.4626 -0.0006
O 0.6114 -2.8932 -1.9271
Si -1.0236 1.2923 -1.5529
N 4.7976 -3.0159 -0.3663
N -1.3102 1.8783 2.0409
C -1.0993 3.0239 -2.2160
N 3.5868 -2.3964 -0.0626
H -0.8585 3.7456 -1.4362
N -3.4861 -0.5699 1.1647
H -4.2515 0.0900 1.0400
H -0.7303 0.1746 -3.7232
H -0.3666 3.1521 -3.0128
H -3.2727 1.4934 -0.5775
C -1.3871 0.0177 -2.8661
C -0.7462 0.6320 2.4310
H 3.2602 -0.1667 0.4974
H -0.2848 -1.4768 -0.0193
H -1.2200 -1.0023 -2.5158
H -0.7996 -0.5969 4.2833
C 1.2828 -0.0706 -0.2567
N 2.5070 0.3717 0.0969
H -2.3112 3.0517 0.7787
N 2.6793 1.6607 -0.2262

Rotational constants (GHz): 0.332, 0.155, 0.144

C[Si](C)(c1onnc1CN)[C@H](O)CS[C@]1(C=O)CCCCO[C@H]1Cl, C14H24ClN3O4SSi:

48
C[Si](C)(c1onnc1CN)[C@H](O)CS[C@]1(C=O)CCCCO[C@H]1Cl C14H24ClN3O4SSi
C 1.2937 -4.4330 0.3692
H 3.4041 -3.9983 0.4056
N 0.5619 2.9373 0.7329
H 1.4527 0.1625 2.2124
H 1.5530 3.8307 -0.9454
H -4.8123 0.6777 -0.2123
H 2.8515 -5.0022 -0.9164
H -2.1756 3.4670 1.6808
O 0.4972 -3.3297 0.8212
H -4.6248 1.9056 -1.4683
C 1.0682 -2.2243 1.3981
N -1.1831 3.2077 -3.5064
H 1.4043 2.8375 1.2895
C -3.0486 3.1116 1.1355
C 1.9958 0.0497 1.2637
C -1.8115 0.3299 0.8956
O -2.1247 2.6441 -2.6168
O 2.8126 0.8678 0.9070
C 0.9554 2.9561 -0.6798
H -3.8601 0.3367 -1.6617
H -3.5040 3.9561 0.6178
H 0.6226 -4.9446 -0.3178
C -1.3086 -0.8459 0.0506
C 2.5784 -2.8864 -1.2309
C -1.5045 2.4679 -1.4235
H 0.1476 3.8275 0.9829
H -3.7642 2.7357 1.8684
H 1.4770 -5.0879 1.2226
N -0.1030 3.3550 -2.8852
C -0.2268 2.9158 -1.5826
C 2.6073 -4.1147 -0.3289
H -2.6650 -0.0618 1.4686
C -4.1134 1.1061 -0.9323
C 1.6126 -1.1690 0.4363
H 1.5719 2.0757 -0.8584
Si -2.6016 1.7613 -0.0640
S 0.3020 -0.6017 -0.7400
H 0.2998 -1.7603 2.0132
O -0.8468 0.7312 1.8574
H 1.6482 -2.8469 -1.8004
H -1.2784 -1.7701 0.6238
Cl 2.3631 -2.6380 2.6084
H 2.9721 -0.7630 -1.1408
H -0.3498 1.4821 1.4743
H 3.3907 -2.9643 -1.9543
H -1.9837 -1.0304 -0.7887
C 2.7792 -1.5897 -0.4556
H 3.6674 -1.6745 0.1745

Rotational constants (GHz): 0.347, 0.125, 0.120

C[Si](C)(c1onnc1CN)[C@H](O)CS[C@@]1(C=O)CCCCO[C@@H]1Cl, C14H24ClN3O4SSi:

48
C[Si](C)(c1onnc1CN)[C@H](O)CS[C@@]1(C=O)CCCCO[C@@H]1Cl C14H24ClN3O4SSi
H 3.2509 4.4334 -2.2825
H 1.4573 2.1531 1.8298
H -2.0578 -3.5113 0.5298
H -1.3927 -0.1359 -0.5892
H 0.3279 2.2133 -2.8384
H 1.2981 -3.1772 1.7095
H 0.1767 -6.3065 0.0297
C -1.1471 -3.0826 0.1016
H -2.6255 1.8299 0.6524
O -0.3391 1.6437 -2.4086
H -2.4754 3.5908 0.6583
C 2.3923 3.7815 -2.1105
H -0.0737 1.4427 2.3441
C -0.2523 -4.2278 -0.3835
O -0.2509 5.2770 -0.0969
C -0.5157 -2.1406 1.1480
C 0.3669 4.1553 -0.5118
H 2.7373 2.9212 -1.5391
N 1.7891 3.2832 -3.3586
H -2.2190 -2.1846 2.5518
Si -0.3252 2.5176 0.1463
H 2.4888 2.8104 -3.9176
H -0.2641 -0.7506 -1.8166
H -2.5445 2.7224 -0.8810
C -0.3526 -5.4732 0.4969
C -0.3492 -0.1764 -0.8947
C -2.1724 2.6794 0.1423
S 0.6360 -0.9432 0.4190
H 1.4619 4.0698 -3.9069
O -2.0123 -0.3379 1.7790
C 0.3778 2.3049 1.8553
C -1.6680 -1.4857 1.8984
O -0.3182 -4.1255 2.5375
H 0.1721 3.1961 2.4508
H -1.4031 -5.7629 0.5690
N 0.4234 6.3833 -0.6891
C 0.2039 -5.2925 1.8957
H 0.7823 -3.8855 -0.4705
H -0.5664 -4.5000 -1.3913
C 0.3223 -2.9609 2.1452
H -1.4623 -2.4691 -0.7408
H -0.0728 -6.1267 2.5360
H 1.2959 -5.2235 1.8750
N 1.3575 5.9286 -1.3902
C 1.3894 4.5498 -1.3245
C 0.1969 1.2264 -1.1503
Cl 0.6646 -1.9813 3.6076
H 1.2911 1.1476 -1.2164

Rotational constants (GHz): 0.434, 0.092, 0.086

C[Si@](CBr)(COC(F)(F)F)[C@@]1(OC(F)(F)F)CO[C@H](NO)S1, C8H12BrF6NO4SSi:

34
C[Si@](CBr)(COC(F)(F)F)[C@@]1(OC(F)(F)F)CO[C@H](NO)S1 C8H12BrF6NO4SSi
H -0.3504 2.6317 -2.0617
C -2.2245 2.2090 0.2776
H -0.2636 0.2403 4.6882
N 0.0456 0.8951 3.9741
C 0.4760 0.0977 2.8453
Br 0.9620 1.6403 -3.9189
Si -0.1541 0.2122 -1.3866
F 2.5961 -3.1724 -2.4841
O 1.2381 1.4768 4.5133
C -0.7176 -0.9604 1.1606
H 1.8381 -0.7995 -2.4417
H -1.7186 -1.5747 -1.9666
O -0.5752 -0.7634 2.5554
C -0.6086 0.4036 0.4796
C 0.4198 1.8687 -2.0551
F 1.3591 -4.3957 -1.2113
C -1.5410 -0.5640 -2.3349
H 1.4088 -0.4334 3.0583
H 1.0509 2.4167 4.4625
S 0.7742 1.1536 1.3629
H -1.2668 -0.6365 -3.3878
C 1.3599 -0.9168 -1.4678
H 2.0849 -0.6742 -0.6898
F -1.2730 3.1381 0.3801
F -2.5195 2.1268 -1.0362
O 0.9198 -2.2880 -1.3162
H -2.4630 0.0065 -2.2554
F 2.7843 -3.0268 -0.3520
O -1.8891 1.0251 0.7960
H 0.0564 -1.6307 0.7856
H -1.6997 -1.3980 1.0002
C 1.9025 -3.1989 -1.3439
H 1.2923 2.2512 -1.5299
F -3.3040 2.6399 0.9002

Rotational constants (GHz): 0.197, 0.157, 0.106